**Calculated bond strengths of CC(=O)OC(=O)CCC(=O)C#N (isolated molecules, 298.15 K, machine-learned potential, ±0.5 kcal/mol)**

bond: radicals formed | bond dissociation enthalpy (kcal/mol)
- C-C: [CH2]C(=O)OC(C)=O + [CH2]C(=O)C#N | 80.0
- C-C: [CH2]CC(=O)OC(C)=O + N#C[C]=O | 88.7
- C-C: CC(=O)O[C]=O + [CH2]CC(=O)C#N | 90.5
- C-O: CC([O])=O + N#CC(=O)CC[C]=O | 90.9
- C-O: acetyl radical, C[C]=O + N#CC(=O)CCC([O])=O | 91.8
- C-C: methyl radical, [CH3] + N#CC(=O)CCC(=O)O[C]=O | 91.9
- C-H: CC(=O)OC(=O)C[CH]C(=O)C#N + hydrogen atom, [H] | 93.2
- C-H: CC(=O)OC(=O)[CH]CC(=O)C#N + hydrogen atom, [H] | 96.8
- C-H: [CH2]C(=O)OC(=O)CCC(=O)C#N + hydrogen atom, [H] | 98.8
- C-C: CC(=O)OC(=O)CC[C]=O + [C]#N | 106.2